## Geometry (computed, gas phase, Å, at the energy minimum)

### COc1cnnc(/N=C/c2ccccc2)c1, C12H11N3O

Rotational constants (GHz): 1.538, 0.208, 0.187

27
C12H11N3O
C 3.924 1.803 2.487
O 4.003 0.386 2.548
C 3.071 -0.292 1.856
C 3.152 -1.696 1.900
N 2.315 -2.491 1.262
N 1.319 -1.970 0.535
C 1.191 -0.650 0.475
N 0.154 -0.102 -0.298
C -0.934 -0.772 -0.368
C -2.068 -0.322 -1.175
C -3.243 -1.074 -1.167
C -4.340 -0.671 -1.920
C -4.266 0.486 -2.685
C -3.093 1.241 -2.697
C -1.998 0.842 -1.947
C 2.056 0.254 1.107
H 4.743 2.173 3.092
H 2.976 2.156 2.894
H 4.036 2.153 1.461
H 3.934 -2.174 2.472
H -1.053 -1.709 0.179
H -3.292 -1.977 -0.571
H -5.247 -1.259 -1.910
H -5.116 0.801 -3.273
H -3.037 2.140 -3.295
H -1.081 1.413 -1.945
H 1.893 1.313 0.982

### COc1cnnc(/N=C\c2ccccc2)c1, C12H11N3O

Rotational constants (GHz): 1.124, 0.293, 0.281

27
C12H11N3O
C -1.668 -2.329 -3.451
O -0.486 -1.557 -3.608
C 0.213 -1.303 -2.487
C 1.392 -0.550 -2.640
N 2.184 -0.236 -1.635
N 1.874 -0.612 -0.386
C 0.760 -1.308 -0.194
N 0.494 -1.744 1.108
C 0.294 -0.926 2.066
C 0.160 0.544 2.075
C -0.215 1.312 0.968
C -0.342 2.688 1.085
C -0.089 3.319 2.300
C 0.274 2.564 3.409
C 0.382 1.183 3.297
C -0.112 -1.714 -1.217
H -1.435 -3.318 -3.057
H -2.373 -1.827 -2.788
H -2.099 -2.420 -4.441
H 1.693 -0.210 -3.621
H 0.193 -1.384 3.049
H -0.416 0.841 0.017
H -0.636 3.271 0.225
H -0.181 4.392 2.382
H 0.464 3.045 4.357
H 0.652 0.591 4.161
H -0.977 -2.311 -0.975

### COC[C@@H](C)C(N)=O, C5H11NO2

Rotational constants (GHz): 3.215, 1.370, 1.028

19
C5H11NO2
C 1.000 -2.053 -1.508
O 1.035 -0.943 -0.637
C -0.148 -0.170 -0.731
C -0.091 0.998 0.244
C -1.153 2.027 -0.108
C -0.249 0.543 1.693
N 0.639 -0.403 2.096
O -1.088 1.015 2.438
H 0.168 -2.718 -1.261
H 1.937 -2.588 -1.391
H 0.896 -1.729 -2.547
H -1.023 -0.798 -0.522
H -0.248 0.216 -1.751
H 0.903 1.443 0.149
H -1.147 2.843 0.608
H -0.975 2.426 -1.106
H -2.146 1.580 -0.081
H 1.181 -0.893 1.405
H 0.507 -0.797 3.009

### N[C@@H]1C[C@@H]2CCC[C@H]1C2, C8H15N

Rotational constants (GHz): 2.270, 1.727, 1.534

24
C8H15N
N -1.426 -1.219 -1.412
C -1.397 -0.133 -0.433
C -0.602 1.094 -0.944
C 0.383 1.448 0.188
C 1.732 0.752 -0.008
C 1.547 -0.744 -0.265
C 0.544 -1.384 0.695
C -0.710 -0.526 0.887
C -0.304 0.849 1.420
H -1.886 -0.906 -2.258
H -1.980 -1.989 -1.058
H -2.408 0.203 -0.172
H -0.084 0.854 -1.874
H -1.275 1.927 -1.147
H 0.531 2.525 0.276
H 2.338 0.910 0.889
H 2.272 1.204 -0.842
H 2.508 -1.258 -0.198
H 1.181 -0.893 -1.281
H 1.002 -1.524 1.679
H 0.273 -2.373 0.323
H -1.407 -1.042 1.551
H 0.355 0.793 2.288
H -1.185 1.432 1.696